## Computed deprotonation enthalpies (gas phase, 298.15 K, from a machine-learned potential, ±0.02 eV)

### OCc1nc(Br)cs1

ion formed: atom; deprotonation enthalpy (eV)
- [O-]Cc1nc(Br)cs1: O; 15.392

### OCc1nc(O)cs1

- [O-]c1csc(CO)n1: O; 14.808
- [O-]Cc1nc(O)cs1: O; 15.599